## Electron affinities of radicals, calculated (gas phase, 298.15 K, ±0.5 kcal/mol)

radical	anion	electron affinity (kcal/mol)
CC(=O)[CH]C(=C=O)Cc1ccccc1	CC(=O)[CH-]C(=C=O)Cc1ccccc1	43.2
[CH2]C(=O)CC(=C=O)Cc1ccccc1	[CH2-]C(=O)CC(=C=O)Cc1ccccc1	52.7
[CH2]C(=O)C(=C=O)CO	[CH2-]C(=O)C(=C=O)CO	56.6
CC(=O)C(=C=O)C[O]	CC(=O)C(=C=O)C[O-]	62.0